**Isomers of C13H11F3O2 (computed, gas phase, 298.15 K, machine-learned potential, ±0.3 kcal/mol)**

isomer	enthalpy above the lowest of these (kcal/mol)
CC(=O)/C=C\C(=O)Cc1ccc(C(F)(F)F)cc1	3.0
CC(=O)/C=C/C(=O)Cc1ccc(C(F)(F)F)cc1	0.0